## Conformers, computed (gas phase, atoms numbered as in the SMILES, hydrogens last, ±0.1 kcal/mol)

### O[C@H]1CC[C@@H]1C1CCC1

{"conformer": "1", "shape": "H10-O1-C2-C3 -54°; C4-C5-C6-C7 -159°", "delta_e_kcal_per_mol": 0.00}
{"conformer": "2", "shape": "H10-O1-C2-C3 -52°; C4-C5-C6-C7 -179°", "delta_e_kcal_per_mol": 0.01}
{"conformer": "3", "shape": "H10-O1-C2-C3 -53°; C4-C5-C6-C7 -51°", "delta_e_kcal_per_mol": 0.14}
{"conformer": "4", "shape": "H10-O1-C2-C3 -50°; C4-C5-C6-C7 80°", "delta_e_kcal_per_mol": 0.43}
{"conformer": "5", "shape": "H10-O1-C2-C3 179°; C4-C5-C6-C7 -158°", "delta_e_kcal_per_mol": 0.67}

### O[C@H]1CC[C@H]1S

{"conformer": "1", "shape": "H7-O1-C2-C3 -58°; C4-C5-S6-H14 173°", "delta_e_kcal_per_mol": 0.00}
{"conformer": "2", "shape": "H7-O1-C2-C3 -160°; C4-C5-S6-H14 44°", "delta_e_kcal_per_mol": 0.80}
{"conformer": "3", "shape": "H7-O1-C2-C3 -78°; C4-C5-S6-H14 30°", "delta_e_kcal_per_mol": 0.90}
{"conformer": "4", "shape": "H7-O1-C2-C3 -135°; C4-C5-S6-H14 -169°", "delta_e_kcal_per_mol": 1.31}
{"conformer": "5", "shape": "H7-O1-C2-C3 -167°; C4-C5-S6-H14 66°", "delta_e_kcal_per_mol": 2.60}

14
O[C@H]1CC[C@H]1S conformer 1, 0.00 kcal/mol
O -1.544 1.214 -0.617
C -0.219 0.873 -0.346
C 0.242 0.651 1.107
C 1.160 -0.478 0.584
C 0.302 -0.547 -0.701
S -0.957 -1.830 -0.510
H -2.092 0.509 -0.256
H 0.403 1.617 -0.843
H 0.698 1.490 1.625
H -0.572 0.250 1.708
H 2.163 -0.123 0.359
H 1.229 -1.386 1.177
H 0.815 -0.675 -1.650
H -1.629 -1.565 -1.637

14
O[C@H]1CC[C@H]1S conformer 2, 0.80 kcal/mol
O 0.955 0.746 -1.343
C -0.309 0.599 -0.736
C -0.721 -0.878 -0.799
C -0.131 -1.082 0.617
C -0.221 0.445 0.805
S 1.044 1.342 1.712
H 1.333 1.571 -1.022
H -1.012 1.346 -1.109
H -1.803 -0.989 -0.813
H -0.279 -1.443 -1.615
H 0.905 -1.411 0.572
H -0.679 -1.700 1.323
H -1.169 0.729 1.262
H 2.087 0.724 1.145

14
O[C@H]1CC[C@H]1S conformer 3, 0.90 kcal/mol
O 0.641 -0.676 1.928
C 0.454 0.254 0.909
C 1.104 0.047 -0.474
C -0.164 0.676 -1.099
C -0.926 0.353 0.204
S -1.847 -1.204 0.170
H 0.051 -1.417 1.745
H 0.722 1.232 1.309
H 2.062 0.524 -0.660
H 1.183 -1.015 -0.705
H -0.060 1.752 -1.229
H -0.554 0.241 -2.014
H -1.629 1.090 0.588
H -1.038 -1.857 -0.674

14
O[C@H]1CC[C@H]1S conformer 4, 1.31 kcal/mol
O -0.802 1.229 1.149
C 0.368 0.662 0.613
C 0.508 -0.786 1.109
C -0.249 -1.258 -0.155
C 0.148 0.081 -0.809
S -1.088 0.839 -1.878
H -1.251 1.697 0.434
H 1.220 1.333 0.737
H 0.055 -0.989 2.075
H 1.546 -1.114 1.105
H -1.321 -1.305 0.023
H 0.080 -2.166 -0.653
H 1.092 -0.008 -1.340
H -0.304 1.785 -2.409

### O[C@H]1CC[C@@H]1S

{"conformer": "1", "shape": "H7-O1-C2-C3 179°; C4-C5-S6-H14 -52°", "delta_e_kcal_per_mol": 0.00}
{"conformer": "2", "shape": "H7-O1-C2-C3 168°; C4-C5-S6-H14 172°", "delta_e_kcal_per_mol": 0.74}
{"conformer": "3", "shape": "H7-O1-C2-C3 -50°; C4-C5-S6-H14 -54°", "delta_e_kcal_per_mol": 0.96}
{"conformer": "4", "shape": "H7-O1-C2-C3 -51°; C4-C5-S6-H14 74°", "delta_e_kcal_per_mol": 1.57}
{"conformer": "5", "shape": "H7-O1-C2-C3 -171°; C4-C5-S6-H14 -166°", "delta_e_kcal_per_mol": 3.31}

14
O[C@H]1CC[C@@H]1S conformer 1, 0.00 kcal/mol
O -1.649 -1.157 0.774
C -0.400 -0.721 0.310
C -0.284 -0.547 -1.207
C 0.616 0.684 -0.943
C -0.025 0.765 0.457
S 0.886 1.345 1.893
H -1.605 -1.239 1.729
H 0.412 -1.349 0.692
H -1.249 -0.252 -1.615
H 0.124 -1.374 -1.780
H 0.511 1.549 -1.590
H 1.667 0.407 -0.877
H -0.939 1.359 0.423
H 1.935 0.530 1.735

14
O[C@H]1CC[C@@H]1S conformer 2, 0.74 kcal/mol
O -1.309 -0.724 1.442
C -0.714 -0.428 0.206
C -0.960 0.987 -0.323
C 0.482 0.962 -0.884
C 0.797 -0.129 0.159
S 1.974 -1.396 -0.344
H -1.258 -1.671 1.589
H -0.963 -1.176 -0.552
H -1.785 1.134 -1.014
H -1.046 1.681 0.511
H 0.509 0.559 -1.895
H 1.070 1.873 -0.840
H 1.105 0.323 1.100
H 2.098 -1.994 0.846

14
O[C@H]1CC[C@@H]1S conformer 3, 0.96 kcal/mol
O -1.611 1.495 -0.099
C -0.776 0.431 0.252
C -0.773 -0.876 -0.565
C 0.732 -1.003 -0.240
C 0.745 0.518 0.016
S 1.839 1.262 1.230
H -1.494 1.675 -1.034
H -0.973 0.224 1.304
H -1.444 -1.671 -0.254
H -0.927 -0.660 -1.623
H 0.896 -1.553 0.686
H 1.398 -1.384 -1.009
H 0.935 1.053 -0.917
H 1.455 0.490 2.254

14
O[C@H]1CC[C@@H]1S conformer 4, 1.57 kcal/mol
O 0.329 1.871 1.183
C 0.155 0.525 0.851
C -1.243 -0.036 0.527
C -0.551 -1.000 -0.463
C 0.630 -0.009 -0.515
S 2.334 -0.585 -0.577
H -0.097 2.406 0.510
H 0.618 -0.050 1.653
H -1.824 -0.454 1.344
H -1.838 0.710 -0.000
H -0.250 -1.926 0.020
H -1.054 -1.221 -1.400
H 0.462 0.752 -1.279
H 2.327 -0.982 -1.854